Conformers (computed, gas phase, atoms numbered as in the SMILES, hydrogens last, machine-learned potential, ±0.4 kJ/mol)

N#C[C@@H](O)CCF

conformer: shape, energy above the lowest (kJ/mol)
- 1: C2-C3-O4-H9 76°; C2-C3-C5-C6 -54°; C3-C5-C6-F7 -58°, 0.0
- 2: C2-C3-O4-H9 -64°; C2-C3-C5-C6 175°; C3-C5-C6-F7 -63°, 1.4
- 3: C2-C3-O4-H9 -62°; C2-C3-C5-C6 61°; C3-C5-C6-F7 61°, 3.1
- 4: C2-C3-O4-H9 53°; C2-C3-C5-C6 174°; C3-C5-C6-F7 -64°, 4.7
- 5: C2-C3-O4-H9 59°; C2-C3-C5-C6 61°; C3-C5-C6-F7 61°, 5.2

Nc1ccccc1NS(=O)(=O)[C@@H]1CCOS1

- 1: H17-N1-C2-C3 -1°; C6-C7-N8-S9 -50°; C7-N8-S9-O10 168°; N8-S9-C12-C13 62°; hydrogen bond N1-H···O15 2.07 Å, 0.0
- 2: H17-N1-C2-C3 -147°; C6-C7-N8-S9 108°; C7-N8-S9-O10 42°; N8-S9-C12-C13 66°; hydrogen bond N1-H···O10 2.08 Å, 3.3
- 3: H17-N1-C2-C3 -127°; C6-C7-N8-S9 52°; C7-N8-S9-O10 165°; N8-S9-C12-C13 161°, 9.4
- 4: H17-N1-C2-C3 -140°; C6-C7-N8-S9 96°; C7-N8-S9-O10 -44°; N8-S9-C12-C13 56°; hydrogen bond N1-H···O11 2.20 Å, 13.3
- 5: H17-N1-C2-C3 118°; C6-C7-N8-S9 28°; C7-N8-S9-O10 169°; N8-S9-C12-C13 161°, 13.6

CCCC=[N+]=[N-]

- 1: C1-C2-C3-C4 -64°; C2-C3-C4-N5 99°, 0.0
- 2: C1-C2-C3-C4 178°; C2-C3-C4-N5 112°, 0.9
- 3: C1-C2-C3-C4 -63°; C2-C3-C4-N5 -30°, 1.3
- 4: C1-C2-C3-C4 62°; C2-C3-C4-N5 104°, 1.7
- 5: C1-C2-C3-C4 -180°; C2-C3-C4-N5 -1°, 2.2

COC(=O)CCCC=O

- 1: C1-O2-C3-O4 0°; O2-C3-C5-C6 -179°; C3-C5-C6-C7 68°; C5-C6-C7-C8 69°; C6-C7-C8-O9 2°, 0.0
- 2: C1-O2-C3-O4 0°; O2-C3-C5-C6 -180°; C3-C5-C6-C7 -68°; C5-C6-C7-C8 -177°; C6-C7-C8-O9 1°, 2.3
- 3: C1-O2-C3-O4 5°; O2-C3-C5-C6 90°; C3-C5-C6-C7 56°; C5-C6-C7-C8 -85°; C6-C7-C8-O9 -13°, 2.8
- 4: C1-O2-C3-O4 0°; O2-C3-C5-C6 97°; C3-C5-C6-C7 66°; C5-C6-C7-C8 72°; C6-C7-C8-O9 4°, 3.7
- 5: C1-O2-C3-O4 -1°; O2-C3-C5-C6 170°; C3-C5-C6-C7 -69°; C5-C6-C7-C8 176°; C6-C7-C8-O9 119°, 5.3

CCC[C@@]1(N)[C@@H]([C@@H](Oc2ccsc2)[N+](=O)[O-])[C@@H]1C(=O)OC

- 1: C1-C2-C3-C4 178°; C2-C3-C4-N5 -71°; C3-C4-N5-H29 -174°; C4-C6-C7-O8 43°; C6-C7-O8-C9 -167°; hydrogen bond N5-H···O19 2.21 Å, 0.0
- 2: C1-C2-C3-C4 -60°; C2-C3-C4-N5 -55°; C3-C4-N5-H29 -170°; C4-C6-C7-O8 44°; C6-C7-O8-C9 -169°; hydrogen bond N5-H···O19 2.19 Å, 1.3
- 3: C1-C2-C3-C4 -171°; C2-C3-C4-N5 -55°; C3-C4-N5-H29 68°; C4-C6-C7-O8 159°; C6-C7-O8-C9 -171°; hydrogen bond N5-H···O19 2.13 Å, 2.4
- 4: C1-C2-C3-C4 175°; C2-C3-C4-N5 62°; C3-C4-N5-H29 -176°; C4-C6-C7-O8 55°; C6-C7-O8-C9 -170°; hydrogen bond N5-H···O19 2.22 Å, 4.1

CCC[C@@]1(N)[C@@H]([C@@H](Oc2ccsc2)[N+](=O)[O-])[C@H]1C(=O)OC

- 1: C1-C2-C3-C4 178°; C2-C3-C4-N5 65°; C3-C4-N5-H29 -55°; C4-C6-C7-O8 150°; C6-C7-O8-C9 -163°, 0.0
- 2: C1-C2-C3-C4 -175°; C2-C3-C4-N5 -53°; C3-C4-N5-H29 -55°; C4-C6-C7-O8 147°; C6-C7-O8-C9 -170°, 4.2
- 3: C1-C2-C3-C4 -179°; C2-C3-C4-N5 64°; C3-C4-N5-H29 65°; C4-C6-C7-O8 150°; C6-C7-O8-C9 -167°, 7.2
- 4: C1-C2-C3-C4 -174°; C2-C3-C4-N5 -56°; C3-C4-N5-H29 66°; C4-C6-C7-O8 148°; C6-C7-O8-C9 -170°, 10.1
- 5: C1-C2-C3-C4 -172°; C2-C3-C4-N5 -51°; C3-C4-N5-H29 176°; C4-C6-C7-O8 173°; C6-C7-O8-C9 -79°, 27.8